Geometry (computed, isolated molecules, Å, at the energy minimum)

N[C@@H]([SiH3])C(=O)NC[N+](=O)[O-], C3H9N3O3Si:

Rotational constants (GHz): 2.732, 0.559, 0.520

19
N[C@@H]([SiH3])C(=O)NC[N+](=O)[O-] C3H9N3O3Si
N -0.66 0.95 -1.61
C 0.20 1.34 -0.49
Si -0.65 2.63 0.60
C 0.55 0.15 0.38
O 1.51 0.13 1.12
N -0.34 -0.89 0.30
C 0.00 -2.14 0.85
N 0.92 -2.95 -0.07
O 1.20 -2.49 -1.16
O 1.28 -4.02 0.38
H -0.12 0.52 -2.34
H -1.12 1.76 -2.01
H 1.17 1.76 -0.79
H 0.28 3.12 1.63
H -1.07 3.74 -0.29
H -1.85 2.03 1.21
H -1.01 -0.84 -0.46
H -0.86 -2.78 1.02
H 0.58 -2.01 1.76

N[C@@H]([SiH3])C(=O)NCc1ccco1, C7H12N2O2Si:

Rotational constants (GHz): 1.311, 0.487, 0.453

24
N[C@@H]([SiH3])C(=O)NCc1ccco1 C7H12N2O2Si
N 0.18 -2.96 0.31
C 1.19 -1.99 0.73
Si 2.24 -1.44 -0.75
C 0.59 -0.72 1.29
O 1.29 0.12 1.84
N -0.74 -0.58 1.09
C -1.37 0.71 1.31
C -1.26 1.61 0.13
C -0.42 2.63 -0.18
C -0.76 3.03 -1.51
C -1.78 2.23 -1.90
O -2.10 1.35 -0.91
H 0.56 -3.64 -0.33
H -0.18 -3.47 1.10
H 1.88 -2.36 1.50
H 2.52 -2.65 -1.55
H 1.46 -0.49 -1.57
H 3.50 -0.83 -0.30
H -1.17 -1.25 0.48
H -2.42 0.55 1.55
H -0.88 1.18 2.16
H 0.36 3.02 0.45
H -0.31 3.82 -2.10
H -2.36 2.16 -2.80

NCC(=O)NCCCl, C4H9ClN2O:

Rotational constants (GHz): 2.577, 0.962, 0.793

17
NCC(=O)NCCCl C4H9ClN2O
N 1.09 -0.96 2.00
C 0.09 -1.70 1.23
C -0.34 -0.96 -0.03
O -1.35 -1.28 -0.64
N 0.49 0.02 -0.43
C 0.17 0.84 -1.57
C -0.91 1.87 -1.27
Cl -0.35 3.04 -0.04
H 0.64 -0.31 2.62
H 1.64 -1.59 2.57
H 0.53 -2.64 0.89
H -0.82 -1.94 1.77
H 1.24 0.26 0.20
H -0.20 0.20 -2.36
H 1.07 1.34 -1.91
H -1.16 2.44 -2.16
H -1.80 1.38 -0.88